## Electron affinities of radicals, calculated (gas phase, 298.15 K, ±0.5 kcal/mol)

radical: anion, electron affinity (kcal/mol)
- CO[C](O)C(=O)OCC(=O)O: CO[C-](O)C(=O)OCC(=O)O, 47.9
- COC(O)C(=O)O[CH]C(=O)O: COC(O)C(=O)O[CH-]C(=O)O, 50.5
- COC(O)C(=O)OCC([O])=O: COC(O)C(=O)OCC(=O)[O-], 95.9